Calculated proton affinities (isolated molecules, 298.15 K, from a machine-learned potential, ±2 kJ/mol):

CS(=O)(=O)CC(N)CC1CC1:

ion formed: atom; proton affinity (kJ/mol)
CS(=O)(=O)CC([NH3+])CC1CC1: N; 948

CS(=O)(=O)CC(N)CCN:

CS(=O)(=O)CC(N)CC[NH3+]: N; 990
CS(=O)(=O)CC([NH3+])CCN: N; 985

CS(=O)(=O)CC(N)CCO:

CS(=O)(=O)CC([NH3+])CCO: N; 966